Reaction thermochemistry, calculated (isolated molecules, 298.15 K, from a machine-learned potential, ±4 kJ/mol)

reaction: reaction enthalpy (kJ/mol), Gibbs energy of reaction (kJ/mol)
C=CC(=O)OCc1ccc(C(F)(F)F)cc1 + ClCl (chlorine) → C=CC(=O)OC(Cl)c1ccc(C(F)(F)F)cc1 + Cl (hydrogen chloride): -120, -118
C=CC(=O)OCc1ccc(C(F)(F)F)cc1 + O (water) → CC(O)C(=O)OCc1ccc(C(F)(F)F)cc1: -50, -2
C=CC(=O)OCc1ccc(C(F)(F)F)cc1 + [H][H] (hydrogen) → CCC(=O)OCc1ccc(C(F)(F)F)cc1: -128, -94
C=CC(=O)OCc1ccc(C(F)(F)F)cc1 + O (water) → C=CC(=O)O (acrylic acid) + OCc1ccc(C(F)(F)F)cc1: 20, 9
C=CC(=O)OCc1ccc(C(F)(F)F)cc1 + Br (hydrogen bromide) → CC(Br)C(=O)OCc1ccc(C(F)(F)F)cc1: -65, -18
C=CC(=O)OCc1ccc(C(F)(F)F)cc1 + ClCl (chlorine) → C=CC(=O)OCc1ccc(C(F)(F)F)cc1Cl + Cl (hydrogen chloride): -119, -115
C=CC(=O)OCc1ccc(C(F)(F)F)cc1 + O[N+](=O)[O-] (nitric acid) → C=CC(=O)OCc1ccc(C(F)(F)F)c([N+](=O)[O-])c1 + O (water): -90, -82
C=CC(=O)OCc1ccc(C(F)(F)F)cc1 + O[N+](=O)[O-] (nitric acid) → C=CC(=O)OCc1ccc(C(F)(F)F)cc1[N+](=O)[O-] + O (water): -110, -102